Enthalpies of homolysis, computed (gas phase, 298.15 K, ±2 kJ/mol)

C#Cc1cscc1C(N)=O

bond  radicals formed            enthalpy of homolysis (kJ/mol)
C-C   [C]#C + NC(=O)c1[c]csc1    595.6
C-H   [C]#Cc1cscc1C(N)=O + [H]   538.2
C-H   C#Cc1cs[c]c1C(N)=O + [H]   502.7
C-H   C#Cc1[c]scc1C(N)=O + [H]   496.4
N-H   C#Cc1cscc1C([NH])=O + [H]  475.8
C-C   C#Cc1[c]csc1 + N[C]=O      441.9
C-N   C#Cc1cscc1[C]=O + [NH2]    421.4

C#Cc1cscc1C1CC1

bond  radicals formed           enthalpy of homolysis (kJ/mol)
C-C   [C]#C + [c]1cscc1C1CC1    594.9
C-H   [C]#Cc1cscc1C1CC1 + [H]   537.6
C-H   C#Cc1[c]scc1C1CC1 + [H]   495.7
C-H   C#Cc1cs[c]c1C1CC1 + [H]   492.6
C-C   C#Cc1[c]csc1 + [CH]1CC1   488.0
C-H   C#Cc1cscc1C1[CH]C1 + [H]  454.4
C-H   C#Cc1cscc1[C]1CC1 + [H]   410.9

C#Cc1cscc1CC

bond  radicals formed          enthalpy of homolysis (kJ/mol)
C-C   [C]#C + CCc1[c]csc1      598.9
C-H   [C]#Cc1cscc1CC + [H]     537.8
C-H   C#Cc1[c]scc1CC + [H]     496.0
C-H   C#Cc1cs[c]c1CC + [H]     493.0
C-C   C#Cc1[c]csc1 + [CH2]C    448.2
C-H   C#Cc1cscc1C[CH2] + [H]   426.3
C-H   C#Cc1cscc1[CH]C + [H]    366.6
C-C   C#Cc1cscc1[CH2] + [CH3]  327.3